A distorted molecule: calculated positions (Å), relaxed positions (Å), forces (kJ/mol/Å, ±0.9) and work on the way back, half of force times distance (kJ/mol); atoms in the order of the SMILES, hydrogens last

**CC(=O)[C@H]1C(=O)NC(=O)[C@@H]1Oc1ccccc1**

C1: at (0.016, -0.534, 3.250); relaxed (0.032, -0.607, 3.172); force (46.1, -498.4, -313.3); work (30.8)
C2: at (-0.787, -0.817, 1.893); relaxed (-0.776, -0.750, 1.920); force (-148.9, 242.6, 231.1); work (10.4)
O3: at (-1.964, -0.452, 1.819); relaxed (-1.941, -0.439, 1.833); force (155.3, -89.6, -15.6); work (1.1)
C4: at (-0.083, -1.370, 0.685); relaxed (-0.042, -1.343, 0.716); force (361.1, 369.6, 118.6); work (14.2)
C5: at (-0.028, -2.774, 0.807); relaxed (0.000, -2.864, 0.874); force (255.4, -745.1, 528.1); work (54.8)
O6: at (0.465, -3.460, 1.869); relaxed (0.437, -3.485, 1.808); force (-236.4, 344.9, -515.9); work (14.7)
N7: at (-0.594, -3.407, -0.278); relaxed (-0.572, -3.411, -0.254); force (63.2, 37.9, 133.6); work (2.2)
C8: at (-0.969, -2.457, -1.194); relaxed (-0.969, -2.494, -1.214); force (-124.3, -184.6, -385.5); work (7.3)
O9: at (-1.432, -2.814, -2.297); relaxed (-1.428, -2.763, -2.288); force (96.3, 168.5, 248.4); work (5.6)
C10: at (-0.660, -1.032, -0.637); relaxed (-0.713, -1.102, -0.638); force (-425.4, -301.8, 58.2); work (21.8)
O11: at (0.132, -0.457, -1.520); relaxed (0.114, -0.439, -1.562); force (160.1, 41.6, -222.8); work (3.6)
C12: at (0.302, 0.846, -1.399); relaxed (0.294, 0.910, -1.401); force (23.1, 511.9, 105.8); work (16.2)
C13: at (-0.372, 1.671, -0.419); relaxed (-0.367, 1.685, -0.456); force (0.5, -357.3, -86.8); work (-0.9)
C14: at (-0.043, 2.988, -0.393); relaxed (-0.104, 3.055, -0.399); force (-116.5, 403.6, 75.6); work (16.8)
C15: at (0.851, 3.645, -1.283); relaxed (0.805, 3.642, -1.265); force (-73.8, -244.2, 75.4); work (2.7)
C16: at (1.516, 2.829, -2.225); relaxed (1.461, 2.850, -2.207); force (43.7, 556.4, 56.3); work (5.1)
C17: at (1.201, 1.577, -2.266); relaxed (1.211, 1.490, -2.277); force (-43.1, -856.3, -153.1); work (37.9)
H18: at (0.585, -1.581, 3.399); relaxed (0.514, -1.557, 3.400); force (-141.0, 206.9, 28.3); work (7.5)
H19: at (0.809, 0.106, 3.030); relaxed (0.819, 0.128, 3.000); force (95.3, 150.3, -15.8); work (2.4)
H20: at (-0.683, -0.266, 3.975); relaxed (-0.603, -0.287, 3.992); force (-65.5, 42.1, 115.9); work (-2.1)
H21: at (1.041, -0.913, 0.756); relaxed (0.989, -0.987, 0.703); force (-230.4, -116.5, -21.1); work (10.9)
H22: at (-0.651, -4.437, -0.397); relaxed (-0.652, -4.406, -0.387); force (0.8, 130.9, 11.4); work (2.1)
H23: at (-1.718, -0.634, -0.493); relaxed (-1.677, -0.602, -0.515); force (126.9, 24.4, -30.5); work (3.3)
H24: at (-1.152, 1.191, 0.237); relaxed (-1.093, 1.259, 0.221); force (96.7, 100.5, -59.6); work (6.7)
H25: at (-0.702, 3.661, 0.300); relaxed (-0.623, 3.657, 0.333); force (148.9, -121.1, -113.5); work (4.3)
H26: at (0.987, 4.684, -1.242); relaxed (1.003, 4.703, -1.212); force (18.3, 108.7, 13.0); work (1.4)
H27: at (2.200, 3.347, -2.919); relaxed (2.169, 3.296, -2.891); force (-34.1, -75.8, 28.1); work (2.9)
H28: at (1.664, 0.834, -3.027); relaxed (1.705, 0.861, -3.003); force (-52.3, 150.4, 105.9); work (2.2)

Sum of the work: 286.0 kJ/mol. Energy above the relaxed shape: 296.0 kJ/mol